# Reaction enthalpies from bond strengths (calculated, isolated molecules, 298.15 K, bond dissociation enthalpies in kJ/mol, ±2 kJ/mol)

Nc1cc(F)[nH]n1 + hydrogen, [H][H] → hydrogen fluoride, F + Nc1cc[nH]n1; broken F-C in Nc1cc(F)[nH]n1 537, H-H in hydrogen, [H][H] 435; formed F-H in hydrogen fluoride, F 570, C-H in Nc1cc[nH]n1 498; ΔH 972 - 1068 = -96 kJ/mol

CCN1CCC(C(C)C)CC1 + water, O → methanol, CO + CCC1CCN(CC)CC1; broken C-C in CCN1CCC(C(C)C)CC1 366, O-H in water, O 496; formed C-O in methanol, CO 384, C-H in CCC1CCN(CC)CC1 413; ΔH 862 - 797 = 65 kJ/mol

C#CCCC(=NC)OC + hydrogen fluoride, F → fluoroacetylene, C#CF + CCC(=NC)OC; broken C-C in C#CCCC(=NC)OC 525, F-H in hydrogen fluoride, F 570; formed C-F in fluoroacetylene, C#CF 542, C-H in CCC(=NC)OC 426; ΔH 1095 - 968 = 127 kJ/mol

CC(C)(C)C(O)=CC(=O)Cc1ccco1 + hydrogen chloride, Cl → 2-chloromethylfuran, ClCc1ccco1 + CC(C)(C)C(O)=CC=O; broken C-C in CC(C)(C)C(O)=CC(=O)Cc1ccco1 303, Cl-H in hydrogen chloride, Cl 431; formed C-Cl in 2-chloromethylfuran, ClCc1ccco1 278, C-H in CC(C)(C)C(O)=CC=O 391; ΔH 734 - 669 = 65 kJ/mol